**Binding of pairs of molecules, calculated (isolated molecules, best geometry found, against the relaxed molecules far apart, ±0.4 kJ/mol)**

pair	interaction energy (kJ/mol)	closest contact
C#CCC(=N)S with aniline, Nc1ccccc1	-26	N···H 2.16 Å
NC/C=N/O with thiophene, c1ccsc1	-19	H···C 2.61 Å